Computed dissociation curves (isolated molecules, molecules kept rigid in the shapes that they have in contact, zero with the same shapes far apart, ±0.004 eV)

C[C@@H](F)CC#N and acetone (CC(C)=O), C···C:

distance (Å): energy (eV)
2.81: -0.197
3.01: -0.328
3.21: -0.358
3.41: -0.341
3.61: -0.306
3.91: -0.247
4.21: -0.196
4.71: -0.134
5.21: -0.094
6.21: -0.050
7.21: -0.031
9.21: -0.014

CCN(C)C=O and 2-pyridone (O=c1cccc[nH]1), O···H:

1.43: -0.245
1.63: -0.516
1.83: -0.574
2.03: -0.543
2.23: -0.479
2.53: -0.377
2.83: -0.290
3.33: -0.190
3.83: -0.129
4.83: -0.066
5.83: -0.038
7.83: -0.016

ethylene oxide (C1CO1) and fluoroform (FC(F)F), O···C:

2.66: -0.065
2.86: -0.175
3.06: -0.199
3.26: -0.186
3.46: -0.162
3.76: -0.124
4.06: -0.093
4.56: -0.059
5.06: -0.038
6.06: -0.019
7.06: -0.011
9.06: -0.004

benzene (c1ccccc1) and indole (c1ccc2[nH]ccc2c1), C···N:

3.10: -0.140
3.30: -0.220
3.50: -0.239
3.70: -0.228
3.90: -0.204
4.20: -0.165
4.50: -0.129
5.00: -0.084
5.50: -0.055
6.50: -0.025
7.50: -0.013
9.50: -0.005

ethylene (C=C) and neopentane (CC(C)(C)C), C···C:

3.63: -0.029
3.83: -0.054
4.03: -0.059
4.23: -0.056
4.43: -0.049
4.73: -0.038
5.03: -0.028
5.53: -0.016
6.03: -0.010
7.03: -0.004
8.03: -0.002
10.03: 0.000

formaldehyde (C=O) and bromine (BrBr), O···Br:

2.33: -0.041
2.53: -0.165
2.73: -0.192
2.93: -0.178
3.13: -0.151
3.43: -0.110
3.73: -0.077
4.23: -0.043
4.73: -0.025
5.73: -0.009
6.73: -0.002
8.73: -0.001